Calculated positions (Å) and forces (eV/Å, ±0.009), distorted molecules. Atoms in the order of the SMILES, hydrogens last

C=C[C@H](C=O)C[C@H](C=C)B(O)O:

Energy above the relaxed shape: 11.69 eV

25
positions, forces
C -1.62 2.09 -2.78 -1.57 -1.24 3.61
C -1.64 1.29 -1.62 -6.70 7.84 -0.50
C -0.80 0.34 -1.00 -1.87 -2.52 -3.98
C -1.80 -0.87 -1.39 1.52 3.15 20.44
O -2.15 -1.56 -0.22 0.48 3.22 -6.58
C -0.45 0.45 0.38 2.32 5.01 3.77
C 0.84 -0.33 0.86 1.51 19.10 -0.20
C 0.71 -1.55 0.74 2.30 -13.32 -4.14
C 1.53 -2.39 -0.01 2.82 1.39 2.39
B 1.31 0.37 2.31 -5.62 3.35 -6.14
O 2.07 -0.37 2.87 7.15 -7.61 5.02
O 1.08 1.60 2.80 -10.05 -0.73 -22.42
H -0.78 1.80 -3.30 1.66 0.47 -2.39
H -2.41 2.94 -3.03 1.93 -2.29 0.47
H -2.58 1.68 -1.00 1.80 -1.36 -0.67
H -0.01 0.49 -1.73 1.43 -1.44 0.24
H -1.71 -1.31 -2.14 0.22 -6.52 -12.47
H -1.15 0.42 1.20 -1.10 -0.68 -0.65
H -0.22 1.81 0.59 -0.25 -3.79 -0.83
H 1.69 0.30 0.20 -1.40 -2.18 1.32
H -0.17 -1.95 1.05 -2.16 -1.38 0.99
H 2.72 -2.14 -0.18 -3.32 -0.08 -0.10
H 1.40 -3.40 0.25 -0.34 -1.37 -0.61
H 2.22 -1.25 2.42 -0.19 1.33 0.85
H 1.37 1.63 3.49 9.44 1.65 22.57

Bond to hydrogen, length, relaxed length, force on H away from its neighbour:
C1–H13 1.03 1.08 2.43
C1–H14 1.19 1.08 -3.02
C2–H15 1.19 1.09 -2.21
C3–H16 1.09 1.10 0.68
C4–H17 0.87 1.11 14.00
C6–H18 1.08 1.09 0.24
C6–H19 1.40 1.09 -3.86
C7–H20 1.25 1.10 -2.75
C8–H21 1.02 1.08 2.72
C9–H22 1.23 1.08 -3.22
C9–H23 1.05 1.09 1.21
O11–H24 1.00 0.96 -1.58
O12–H25 0.75 0.96 24.51

COCO/C=C\OC(C)=O:

Energy above the relaxed shape: 0.31 eV

20
positions, forces
C -2.35 -1.91 -0.90 -2.20 0.45 -2.97
O -1.91 -2.47 0.25 1.48 -0.22 1.93
C -0.51 -2.57 0.27 0.19 -1.16 0.50
O 0.19 -1.38 0.16 -0.13 1.94 1.36
C 0.04 -0.53 1.30 -0.06 -1.37 -1.64
C 0.44 0.72 1.29 0.12 -0.14 -0.21
O 1.05 1.24 0.16 0.01 0.36 0.39
C 1.42 2.55 0.24 -0.36 1.47 0.85
C 2.05 3.01 -1.03 0.09 -0.31 -0.45
O 1.23 3.26 1.21 0.20 -1.22 -1.09
H -2.10 -2.57 -1.80 -0.22 0.76 0.92
H -3.46 -1.86 -0.81 0.89 -0.12 -0.26
H -2.02 -0.88 -1.12 0.24 -0.44 0.32
H -0.25 -3.06 1.23 -0.27 0.04 -0.50
H -0.17 -3.15 -0.60 -0.04 -0.07 0.18
H -0.47 -0.96 2.14 -0.05 -0.09 0.19
H 0.31 1.35 2.16 0.12 0.26 -0.04
H 2.30 4.08 -1.00 -0.12 -0.45 0.16
H 1.39 2.80 -1.89 0.03 0.12 0.35
H 2.93 2.40 -1.21 0.08 0.19 0.02

Bond to hydrogen, length, relaxed length, force on H away from its neighbour:
C1–H11 1.14 1.10 -1.21
C1–H12 1.11 1.08 -0.91
C1–H13 1.10 1.09 -0.40
C3–H14 1.11 1.09 -0.51
C3–H15 1.10 1.09 -0.12
C5–H16 1.07 1.08 0.21
C6–H17 1.08 1.07 0.10
C9–H18 1.10 1.08 -0.46
C9–H19 1.10 1.08 -0.31
C9–H20 1.09 1.09 -0.05

NC[C@H]1CC[C@H](c2ccc(F)cc2)C1=O:

Energy above the relaxed shape: 0.45 eV

29
positions, forces
N 0.76 3.15 1.92 -0.66 -1.28 0.01
C -0.44 2.38 2.45 0.80 1.66 -1.49
C -0.90 1.41 1.41 0.21 0.13 -0.36
C -1.44 1.97 0.10 0.36 -0.05 0.35
C -1.30 0.80 -0.85 1.42 0.64 -1.35
C 0.11 0.22 -0.53 -1.92 0.16 0.59
C 0.37 -1.16 -0.97 2.21 -1.23 0.13
C 1.62 -1.78 -0.60 -2.26 -0.75 -1.22
C 1.91 -3.09 -0.98 -0.59 -0.34 -0.48
C 0.97 -3.77 -1.76 0.74 0.04 0.12
F 1.26 -5.04 -2.16 -0.24 0.61 0.24
C -0.20 -3.18 -2.17 0.93 -1.01 -0.07
C -0.46 -1.89 -1.80 -1.06 1.08 0.65
C 0.21 0.46 0.99 -2.78 1.79 -2.74
O 1.04 0.07 1.70 3.34 -1.76 2.78
H 0.89 3.99 2.45 0.11 0.31 0.32
H 1.57 2.56 2.06 0.01 0.26 -0.01
H -1.20 3.13 2.60 -0.27 -0.03 0.29
H -0.22 1.87 3.34 0.20 -0.50 1.20
H -1.64 0.77 1.86 -0.70 -0.47 0.29
H -2.45 2.31 0.19 -0.53 0.19 0.05
H -0.82 2.81 -0.20 0.07 0.02 -0.07
H -1.33 1.14 -1.91 -0.26 -0.41 0.62
H -2.04 0.06 -0.66 -0.69 -0.57 0.05
H 0.82 0.88 -0.96 0.86 0.69 -0.37
H 2.28 -1.27 0.02 1.15 0.95 1.00
H 2.82 -3.61 -0.71 0.00 0.23 0.10
H -0.87 -3.72 -2.78 -0.59 -0.45 -0.49
H -1.42 -1.48 -2.08 0.13 0.10 -0.16

Bond to hydrogen, length, relaxed length, force on H away from its neighbour:
N1–H16 1.00 1.01 0.44
N1–H17 1.01 1.01 -0.14
C2–H18 1.08 1.09 0.21
C2–H19 1.05 1.10 1.30
C3–H20 1.08 1.09 0.88
C4–H21 1.07 1.09 0.57
C4–H22 1.09 1.09 0.07
C5–H23 1.11 1.09 -0.71
C5–H24 1.06 1.09 0.89
C6–H25 1.06 1.10 1.16
C8–H26 1.04 1.08 1.79
C9–H27 1.08 1.09 -0.09
C12–H28 1.05 1.08 0.89
C13–H29 1.08 1.08 -0.04

COCC(=O)/N=C\P(C)C:

Energy above the relaxed shape: 5.91 eV

22
positions, forces
C 0.61 -0.64 3.21 7.64 10.66 -2.71
O 0.16 0.96 3.35 -1.12 -2.30 -2.24
C -0.72 1.33 2.06 4.32 -6.69 3.69
C 0.21 1.47 0.98 -4.44 -1.40 -4.18
O 1.36 1.39 0.86 3.66 0.40 -0.04
N -0.70 1.54 -0.22 1.77 6.67 5.37
C -0.97 0.89 -1.19 2.98 -5.04 1.79
P -0.24 -0.72 -1.00 0.54 -2.44 -4.12
C 1.38 -0.48 -2.01 0.25 -2.81 6.43
C -1.06 -1.32 -2.60 -4.04 -5.49 1.46
H 1.07 -0.73 4.10 1.90 -0.60 2.71
H 1.25 -0.63 2.27 -0.38 -0.30 1.51
H -0.12 -1.14 3.10 -9.77 -6.44 -1.28
H -1.23 0.34 1.87 -0.48 1.78 0.11
H -1.13 2.18 2.31 -3.05 3.88 1.21
H -1.41 1.19 -2.00 -3.05 2.04 -4.50
H 1.23 0.07 -2.79 -0.79 3.02 -4.65
H 1.83 -1.45 -2.17 -0.22 -0.22 -0.39
H 1.99 -0.01 -1.27 0.74 0.57 -0.05
H -0.85 -2.48 -2.95 0.07 2.76 1.16
H -2.28 -1.52 -2.30 2.98 0.76 -0.78
H -1.12 -0.81 -3.52 0.49 1.22 -0.48

Bond to hydrogen, length, relaxed length, force on H away from its neighbour:
C1–H11 1.01 1.08 3.32
C1–H12 1.14 1.10 -1.46
C1–H13 0.89 1.09 11.77
C3–H14 1.13 1.10 -1.36
C3–H15 0.98 1.09 4.97
C7–H16 0.97 1.08 5.78
C9–H17 0.97 1.09 5.60
C9–H18 1.08 1.09 0.16
C9–H19 1.07 1.09 0.64
C10–H20 1.23 1.09 -2.92
C10–H21 1.27 1.10 -3.16
C10–H22 1.05 1.09 0.98